Calculated acidities (isolated molecules, 298.15 K, from a machine-learned potential, ±2 kJ/mol)

N#CCC=CC(=O)CF:

ion formed: atom; deprotonation enthalpy (kJ/mol)
N#C[CH-]C=CC(=O)CF: C; 1371.2
N#CCC=CC(=O)[CH-]F: C; 1461.1

N#CCC=CC(=O)CN:

N#C[CH-]C=CC(=O)CN: C; 1383.7
N#CCC=CC(=O)[CH-]N: C; 1455.3
N#CCC=CC(=O)C[NH-]: N; 1564.6

NC(=O)CC(=O)C=CCBr:

NC(=O)[CH-]C(=O)C=CCBr: C; 1388.3
[NH-]C(=O)CC(=O)C=CCBr: N; 1466.8

NC(=O)CC(=O)C=CCC(F)(F)F:

NC(=O)[CH-]C(=O)C=CCC(F)(F)F: C; 1398.6
[NH-]C(=O)CC(=O)C=CCC(F)(F)F: N; 1463.0

NC(=O)CC(=O)C=CCC=O:

NC(=O)CC(=O)C=C[CH-]C=O: C; 1354.5
NC(=O)[CH-]C(=O)C=CCC=O: C; 1392.0
[NH-]C(=O)CC(=O)C=CCC=O: N; 1466.8

NC(=O)CC(=O)C=CCO:

NC(=O)[CH-]C(=O)C=CCO: C; 1377.5
[NH-]C(=O)CC(=O)C=CCO: N; 1471.1
NC(=O)CC(=O)C=CC[O-]: O; 1499.3